# Enthalpies of homolysis, calculated (gas phase, 298.15 K, some bonds left out, ±0.6 kcal/mol)

## c1ccc(CNC2Cc3ccnnc3CS2)cc1

bond  radicals formed                                       enthalpy of homolysis (kcal/mol)
C-C   phenyl radical ([c]1ccccc1) + [CH2]NC1Cc2ccnnc2CS1    97.1
C-N   benzyl radical ([CH2]c1ccccc1) + [NH]C1Cc2ccnnc2CS1   73.0
C-N   [NH]Cc1ccccc1 + [CH]1Cc2ccnnc2CS1                     78.7
C-H   [c]1ccc(CNC2Cc3ccnnc3CS2)cc1 + hydrogen atom ([H])    112.8
C-H   [c]1cccc(CNC2Cc3ccnnc3CS2)c1 + hydrogen atom ([H])    112.4
C-H   [c]1ccccc1CNC1Cc2ccnnc2CS1 + hydrogen atom ([H])      113.2
C-H   [CH](NC1Cc2ccnnc2CS1)c1ccccc1 + hydrogen atom ([H])   83.5
N-H   c1ccc(C[N]C2Cc3ccnnc3CS2)cc1 + hydrogen atom ([H])    97.2
C-H   c1ccc(CN[C]2Cc3ccnnc3CS2)cc1 + hydrogen atom ([H])    91.4
C-H   [CH]1c2ccnnc2CSC1NCc1ccccc1 + hydrogen atom ([H])     87.7
C-H   [c]1cnnc2c1CC(NCc1ccccc1)SC2 + hydrogen atom ([H])    111.6
C-H   [c]1cc2c(nn1)CSC(NCc1ccccc1)C2 + hydrogen atom ([H])  108.7
C-H   [CH]1SC(NCc2ccccc2)Cc2ccnnc21 + hydrogen atom ([H])   80.1

## c1ccc(CNc2cccnc2)cc1

bond  radicals formed                                enthalpy of homolysis (kcal/mol)
C-C   phenyl radical ([c]1ccccc1) + [CH2]Nc1cccnc1   94.0
C-N   benzyl radical ([CH2]c1ccccc1) + [NH]c1cccnc1  61.5
C-N   [NH]Cc1ccccc1 + [c]1cccnc1                     101.5
C-H   [c]1ccc(CNc2cccnc2)cc1 + hydrogen atom ([H])   113.0
C-H   [c]1cccc(CNc2cccnc2)c1 + hydrogen atom ([H])   112.5
C-H   [c]1ccccc1CNc1cccnc1 + hydrogen atom ([H])     113.3
C-H   [CH](Nc1cccnc1)c1ccccc1 + hydrogen atom ([H])  81.1
N-H   c1ccc(C[N]c2cccnc2)cc1 + hydrogen atom ([H])   89.9
C-H   [c]1ccncc1NCc1ccccc1 + hydrogen atom ([H])     112.4
C-H   [c]1cncc(NCc2ccccc2)c1 + hydrogen atom ([H])   112.7
C-H   [c]1ccc(NCc2ccccc2)cn1 + hydrogen atom ([H])   108.6
C-H   [c]1ncccc1NCc1ccccc1 + hydrogen atom ([H])     105.8

## c1ccc(CNc2cncnc2)cc1

bond  radicals formed                                enthalpy of homolysis (kcal/mol)
C-C   phenyl radical ([c]1ccccc1) + [CH2]Nc1cncnc1   94.4
C-N   benzyl radical ([CH2]c1ccccc1) + [NH]c1cncnc1  62.4
C-N   [NH]Cc1ccccc1 + [c]1cncnc1                     102.0
C-H   [c]1ccc(CNc2cncnc2)cc1 + hydrogen atom ([H])   113.0
C-H   [c]1cccc(CNc2cncnc2)c1 + hydrogen atom ([H])   112.6
C-H   [c]1ccccc1CNc1cncnc1 + hydrogen atom ([H])     112.6
C-H   [CH](Nc1cncnc1)c1ccccc1 + hydrogen atom ([H])  81.0
N-H   c1ccc(C[N]c2cncnc2)cc1 + hydrogen atom ([H])   90.6
C-H   [c]1ncncc1NCc1ccccc1 + hydrogen atom ([H])     105.2
C-H   [c]1ncc(NCc2ccccc2)cn1 + hydrogen atom ([H])   109.9

## c1ccc(COC2CCC3CSCCC3C2)nc1

bond  radicals formed                                      enthalpy of homolysis (kcal/mol)
C-C   [c]1ccccn1 + [CH2]OC1CCC2CSCCC2C1                    95.3
C-O   [CH2]c1ccccn1 + [O]C1CCC2CSCCC2C1                    75.0
C-O   [O]Cc1ccccn1 + [CH]1CCC2CSCCC2C1                     86.6
C-H   [c]1ccc(COC2CCC3CSCCC3C2)nc1 + hydrogen atom ([H])   119.6
C-H   [c]1ccnc(COC2CCC3CSCCC3C2)c1 + hydrogen atom ([H])   111.8
C-H   [c]1cccnc1COC1CCC2CSCCC2C1 + hydrogen atom ([H])     114.4
C-H   [CH](OC1CCC2CSCCC2C1)c1ccccn1 + hydrogen atom ([H])  82.3
C-H   c1ccc(CO[C]2CCC3CSCCC3C2)nc1 + hydrogen atom ([H])   101.1
C-H   [CH]1CC2CSCCC2CC1OCc1ccccn1 + hydrogen atom ([H])    100.3
C-H   [CH]1CC(OCc2ccccn2)CC2CCSCC12 + hydrogen atom ([H])  99.1
C-H   c1ccc(COC2CC[C]3CSCCC3C2)nc1 + hydrogen atom ([H])   97.8
C-H   [CH]1SCCC2CC(OCc3ccccn3)CCC12 + hydrogen atom ([H])  96.7
C-H   [CH]1CC2CC(OCc3ccccn3)CCC2CS1 + hydrogen atom ([H])  93.5
C-H   [CH]1CSCC2CCC(OCc3ccccn3)CC12 + hydrogen atom ([H])  102.1
C-H   c1ccc(COC2CCC3CSCC[C]3C2)nc1 + hydrogen atom ([H])   97.9
C-H   [CH]1C(OCc2ccccn2)CCC2CSCCC12 + hydrogen atom ([H])  104.6
C-H   [c]1cccc(COC2CCC3CSCCC3C2)n1 + hydrogen atom ([H])   109.5

## c1ccc(COC2Cc3[nH]cnc3S2)cc1

bond  radicals formed                                        enthalpy of homolysis (kcal/mol)
C-C   phenyl radical ([c]1ccccc1) + [CH2]OC1Cc2[nH]cnc2S1    101.1
C-O   [O]Cc1ccccc1 + [CH]1Cc2[nH]cnc2S1                      80.1
C-H   [c]1ccc(COC2Cc3[nH]cnc3S2)cc1 + hydrogen atom ([H])    112.7
C-H   [c]1cccc(COC2Cc3[nH]cnc3S2)c1 + hydrogen atom ([H])    112.4
C-H   [c]1ccccc1COC1Cc2[nH]cnc2S1 + hydrogen atom ([H])      113.1
C-H   [CH](OC1Cc2[nH]cnc2S1)c1ccccc1 + hydrogen atom ([H])   85.5
C-H   c1ccc(CO[C]2Cc3[nH]cnc3S2)cc1 + hydrogen atom ([H])    92.9
C-H   [CH]1c2[nH]cnc2SC1OCc1ccccc1 + hydrogen atom ([H])     82.8
N-H   C1=NC2=C(CC(OCc3ccccc3)S2)[N]1 + hydrogen atom ([H])   82.4
C-H   [c]1nc2c([nH]1)CC(OCc1ccccc1)S2 + hydrogen atom ([H])  117.2

## c1ccc(CSc2ccccn2)cc1

bond  radicals formed                                enthalpy of homolysis (kcal/mol)
C-C   phenyl radical ([c]1ccccc1) + [CH2]Sc1ccccn1   96.2
C-S   benzyl radical ([CH2]c1ccccc1) + [S]c1ccccn1   62.0
C-S   [S]Cc1ccccc1 + [c]1ccccn1                      85.9
C-H   [c]1ccc(CSc2ccccn2)cc1 + hydrogen atom ([H])   112.8
C-H   [c]1cccc(CSc2ccccn2)c1 + hydrogen atom ([H])   112.5
C-H   [c]1ccccc1CSc1ccccn1 + hydrogen atom ([H])     112.7
C-H   [CH](Sc1ccccn1)c1ccccc1 + hydrogen atom ([H])  84.2
C-H   [c]1cccnc1SCc1ccccc1 + hydrogen atom ([H])     113.6
C-H   [c]1ccnc(SCc2ccccc2)c1 + hydrogen atom ([H])   112.0
C-H   [c]1ccc(SCc2ccccc2)nc1 + hydrogen atom ([H])   114.0
C-H   [c]1cccc(SCc2ccccc2)n1 + hydrogen atom ([H])   107.5

## c1ccc(Cc2ccnc3c2CCCCS3)cc1

bond  radicals formed                                       enthalpy of homolysis (kcal/mol)
C-C   phenyl radical ([c]1ccccc1) + [CH2]c1ccnc2c1CCCCS2    93.4
C-C   benzyl radical ([CH2]c1ccccc1) + [c]1ccnc2c1CCCCS2    90.8
C-H   [c]1ccc(Cc2ccnc3c2CCCCS3)cc1 + hydrogen atom ([H])    112.9
C-H   [c]1cccc(Cc2ccnc3c2CCCCS3)c1 + hydrogen atom ([H])    112.5
C-H   [c]1ccccc1Cc1ccnc2c1CCCCS2 + hydrogen atom ([H])      112.5
C-H   [CH](c1ccccc1)c1ccnc2c1CCCCS2 + hydrogen atom ([H])   85.4
C-H   [c]1cnc2c(c1Cc1ccccc1)CCCCS2 + hydrogen atom ([H])    112.9
C-H   [c]1cc(Cc2ccccc2)c2c(n1)SCCCC2 + hydrogen atom ([H])  107.3
C-H   [CH]1CCCSc2nccc(Cc3ccccc3)c21 + hydrogen atom ([H])   88.1
C-H   [CH]1CCSc2nccc(Cc3ccccc3)c2C1 + hydrogen atom ([H])   98.2
C-H   [CH]1CCc2c(Cc3ccccc3)ccnc2SC1 + hydrogen atom ([H])   97.7
C-H   [CH]1CCCc2c(Cc3ccccc3)ccnc2S1 + hydrogen atom ([H])   91.1